Computed electron affinities of radicals (isolated molecules, 298.15 K, machine-learned potential, ±0.6 kcal/mol)

radical                    anion                       electron affinity (kcal/mol)
O=C([N]CCc1ccccc1)NCCO     O=C([N-]CCc1ccccc1)NCCO     66.3
O=C([N]CCO)NCCc1ccccc1     O=C([N-]CCO)NCCc1ccccc1     67.2
[O]CCNC(=O)NCCc1ccccc1     O=C(NCC[O-])NCCc1ccccc1     68.8
O=C([N]CCO)NC[N+](=O)[O-]  O=C([N-]CCO)NC[N+](=O)[O-]  78.1
O=C([N]C[N+](=O)[O-])NCCO  O=C([N-]C[N+](=O)[O-])NCCO  85.3